# Calculated effects of one substituent (gas phase, 298.15 K, from a machine-learned potential, ±2 kJ/mol)

## Bond dissociation enthalpy

| substituent | molecule | product | bond dissociation enthalpy (kJ/mol) |
| --- | --- | --- | --- |
| trifluoromethyl | CC(C)(C)C(O)C(=O)OCC(F)(F)F | CC(C)(C)[C](O)C(=O)OCC(F)(F)F + [H] | 349.1 |
| nitro | CC(C)(C)C(O)C(=O)OC[N+](=O)[O-] | CC(C)(C)[C](O)C(=O)OC[N+](=O)[O-] + [H] | 349.2 |
| dimethylamino | CN(C)COC(=O)C(O)C(C)(C)C | CN(C)COC(=O)[C](O)C(C)(C)C + [H] | 351.9 |
| carbamoyl | CC(C)(C)C(O)C(=O)OCC(N)=O | CC(C)(C)[C](O)C(=O)OCC(N)=O + [H] | 351.9 |
| acetamido | CC(=O)NCOC(=O)C(O)C(C)(C)C | CC(=O)NCOC(=O)[C](O)C(C)(C)C + [H] | 352.2 |
| isopropyl | CC(C)COC(=O)C(O)C(C)(C)C | CC(C)COC(=O)[C](O)C(C)(C)C + [H] | 352.7 |
| acetyl | CC(=O)COC(=O)C(O)C(C)(C)C | CC(=O)COC(=O)[C](O)C(C)(C)C + [H] | 353.2 |
| hydroxymethyl | CC(C)(C)C(O)C(=O)OCCO | CC(C)(C)[C](O)C(=O)OCCO + [H] | 353.5 |
| fluoro | CC(C)(C)C(O)C(=O)OCF | CC(C)(C)[C](O)C(=O)OCF + [H] | 353.6 |
| methylsulfonyl | CC(C)(C)C(O)C(=O)OCS(C)(=O)=O | CC(C)(C)[C](O)C(=O)OCS(C)(=O)=O + [H] | 353.7 |
| tert-butyl | CC(C)(C)COC(=O)C(O)C(C)(C)C | CC(C)(C)COC(=O)[C](O)C(C)(C)C + [H] | 354.1 |
| methylthio | CSCOC(=O)C(O)C(C)(C)C | CSCOC(=O)[C](O)C(C)(C)C + [H] | 354.2 |
| cyclopropyl | CC(C)(C)C(O)C(=O)OCC1CC1 | CC(C)(C)[C](O)C(=O)OCC1CC1 + [H] | 354.3 |
| hydroxy | CC(C)(C)C(O)C(=O)OCO | CC(C)(C)[C](O)C(=O)OCO + [H] | 354.3 |
| chloro | CC(C)(C)C(O)C(=O)OCCl | CC(C)(C)[C](O)C(=O)OCCl + [H] | 354.9 |
| acetoxy | CC(=O)OCOC(=O)C(O)C(C)(C)C | CC(=O)OCOC(=O)[C](O)C(C)(C)C + [H] | 355.0 |
| bromo | CC(C)(C)C(O)C(=O)OCBr | CC(C)(C)[C](O)C(=O)OCBr + [H] | 355.1 |
| cyano | CC(C)(C)C(O)C(=O)OCC#N | CC(C)(C)[C](O)C(=O)OCC#N + [H] | 355.3 |
| benzyl | CC(C)(C)C(O)C(=O)OCCc1ccccc1 | CC(C)(C)[C](O)C(=O)OCCc1ccccc1 + [H] | 355.5 |
| mercapto | CC(C)(C)C(O)C(=O)OCS | CC(C)(C)[C](O)C(=O)OCS + [H] | 356.6 |
| phenyl | CC(C)(C)C(O)C(=O)OCc1ccccc1 | CC(C)(C)[C](O)C(=O)OCc1ccccc1 + [H] | 356.9 |
| ethynyl | C#CCOC(=O)C(O)C(C)(C)C | C#CCOC(=O)[C](O)C(C)(C)C + [H] | 357.0 |
| H | COC(=O)C(O)C(C)(C)C | COC(=O)[C](O)C(C)(C)C + [H] | 357.7 |
| methyl | CCOC(=O)C(O)C(C)(C)C | CCOC(=O)[C](O)C(C)(C)C + [H] | 358.3 |
| vinyl | C=CCOC(=O)C(O)C(C)(C)C | C=CCOC(=O)[C](O)C(C)(C)C + [H] | 358.4 |
| methoxy | COCOC(=O)C(O)C(C)(C)C | COCOC(=O)[C](O)C(C)(C)C + [H] | 358.5 |
| amino | CC(C)(C)C(O)C(=O)OCN | CC(C)(C)[C](O)C(=O)OCN + [H] | 358.7 |
| formyl | CC(C)(C)C(O)C(=O)OCC=O | CC(C)(C)[C](O)C(=O)OCC=O + [H] | 359.3 |
| aminomethyl | CC(C)(C)C(O)C(=O)OCCN | CC(C)(C)[C](O)C(=O)OCCN + [H] | 359.5 |
| ethyl | CCCOC(=O)C(O)C(C)(C)C | CCCOC(=O)[C](O)C(C)(C)C + [H] | 360.1 |
| methoxycarbonyl | COC(=O)COC(=O)C(O)C(C)(C)C | COC(=O)COC(=O)[C](O)C(C)(C)C + [H] | 360.2 |
| carboxy | CC(C)(C)C(O)C(=O)OCC(=O)O | CC(C)(C)[C](O)C(=O)OCC(=O)O + [H] | 362.1 |

## Deprotonation enthalpy

| substituent | molecule | product | deprotonation enthalpy (kJ/mol) |
| --- | --- | --- | --- |
| nitro | C=CC(C=O)[N+](=O)[O-] | C=C[C-](C=O)[N+](=O)[O-] | 1336.5 |
| carboxy | C=CC(C=O)C(=O)O | C=C[C-](C=O)C(=O)O | 1337.6 |
| cyano | C=CC(C#N)C=O | C=C[C-](C#N)C=O | 1348.6 |
| methylsulfonyl | C=CC(C=O)S(C)(=O)=O | C=C[C-](C=O)S(C)(=O)=O | 1363.5 |
| 4-cyanophenyl | C=CC(C=O)c1ccc(C#N)cc1 | C=C[C-](C=O)c1ccc(C#N)cc1 | 1367.5 |
| carbamoyl | C=CC(C=O)C(N)=O | C=C[C-](C=O)C(N)=O | 1374.2 |
| acetyl | C=CC(C=O)C(C)=O | C=C[C-](C=O)C(C)=O | 1378.8 |
| dihydroxyboryl | C=CC(C=O)B(O)O | C=C[C-](C=O)B(O)O | 1383.2 |
| carboxymethyl | C=CC(C=O)CC(=O)O | C=C[C-](C=O)CC(=O)O | 1387.0 |
| trifluoromethyl | C=CC(C=O)C(F)(F)F | C=C[C-](C=O)C(F)(F)F | 1394.1 |
| ethynyl | C#CC(C=C)C=O | C#C[C-](C=C)C=O | 1396.8 |
| 4-chlorophenyl | C=CC(C=O)c1ccc(Cl)cc1 | C=C[C-](C=O)c1ccc(Cl)cc1 | 1405.0 |
| 2-thienyl | C=CC(C=O)c1cccs1 | C=C[C-](C=O)c1cccs1 | 1406.7 |
| vinyl | C=CC(C=C)C=O | C=C[C-](C=C)C=O | 1411.2 |
| 2-furyl | C=CC(C=O)c1ccco1 | C=C[C-](C=O)c1ccco1 | 1411.2 |
| 4-fluorophenyl | C=CC(C=O)c1ccc(F)cc1 | C=C[C-](C=O)c1ccc(F)cc1 | 1412.6 |
| propynyl | C=CC(C#CC)C=O | C=C[C-](C#CC)C=O | 1412.7 |
| trifluoromethoxy | C=CC(C=O)OC(F)(F)F | C=C[C-](C=O)OC(F)(F)F | 1412.9 |
| acetamido | C=CC(C=O)NC(C)=O | C=C[C-](C=O)NC(C)=O | 1413.7 |
| mercapto | C=CC(S)C=O | C=C[C-](S)C=O | 1416.9 |
| silyl | C=CC([SiH3])C=O | C=C[C-]([SiH3])C=O | 1419.8 |
| fluoromethyl | C=CC(C=O)CF | C=C[C-](C=O)CF | 1420.7 |
| hydroxymethyl | C=CC(C=O)CO | C=C[C-](C=O)CO | 1422.0 |
| methylthio | C=CC(C=O)SC | C=C[C-](C=O)SC | 1422.1 |
| chloro | C=CC(Cl)C=O | C=C[C-](Cl)C=O | 1422.2 |
| phenyl | C=CC(C=O)c1ccccc1 | C=C[C-](C=O)c1ccccc1 | 1423.3 |
| 4-methylphenyl | C=CC(C=O)c1ccc(C)cc1 | C=C[C-](C=O)c1ccc(C)cc1 | 1426.0 |
| 2-hydroxyethyl | C=CC(C=O)CCO | C=C[C-](C=O)CCO | 1428.4 |
| acetoxy | C=CC(C=O)OC(C)=O | C=C[C-](C=O)OC(C)=O | 1431.9 |
| hydroxy | C=CC(O)C=O | C=C[C-](O)C=O | 1433.7 |
| 4-aminophenyl | C=CC(C=O)c1ccc(N)cc1 | C=C[C-](C=O)c1ccc(N)cc1 | 1437.1 |
| trimethylsilyl | C=CC(C=O)[Si](C)(C)C | C=C[C-](C=O)[Si](C)(C)C | 1440.0 |
| amino | C=CC(N)C=O | C=C[C-](N)C=O | 1440.6 |
| isopropenyl | C=CC(C=O)C(=C)C | C=C[C-](C=O)C(=C)C | 1441.0 |
| benzyl | C=CC(C=O)Cc1ccccc1 | C=C[C-](C=O)Cc1ccccc1 | 1441.2 |
| methoxy | C=CC(C=O)OC | C=C[C-](C=O)OC | 1449.2 |
| methyl | C=CC(C)C=O | C=C[C-](C)C=O | 1450.7 |
| isopropyl | C=CC(C=O)C(C)C | C=C[C-](C=O)C(C)C | 1452.2 |
| ethyl | C=CC(C=O)CC | C=C[C-](C=O)CC | 1461.2 |
| dimethylamino | C=CC(C=O)N(C)C | C=C[C-](C=O)N(C)C | 1463.8 |

## Proton affinity

| substituent | molecule | product | proton affinity (kJ/mol) |
| --- | --- | --- | --- |
| nitro | O=[N+]([O-])c1nc(C2CC2)cs1 | O=[N+]([O-])c1[nH+]c(C2CC2)cs1 | 868.2 |
| cyano | N#Cc1nc(C2CC2)cs1 | N#Cc1[nH+]c(C2CC2)cs1 | 872.5 |
| fluoro | Fc1nc(C2CC2)cs1 | Fc1[nH+]c(C2CC2)cs1 | 886.3 |
| trifluoromethyl | FC(F)(F)c1nc(C2CC2)cs1 | FC(F)(F)c1[nH+]c(C2CC2)cs1 | 888.6 |
| methylsulfonyl | CS(=O)(=O)c1nc(C2CC2)cs1 | CS(=O)(=O)c1[nH+]c(C2CC2)cs1 | 892.4 |
| formyl | O=Cc1nc(C2CC2)cs1 | O=Cc1[nH+]c(C2CC2)cs1 | 895.8 |
| chloro | Clc1nc(C2CC2)cs1 | Clc1[nH+]c(C2CC2)cs1 | 905.1 |
| bromo | Brc1nc(C2CC2)cs1 | Brc1[nH+]c(C2CC2)cs1 | 910.1 |
| carboxy | O=C(O)c1nc(C2CC2)cs1 | O=C(O)c1[nH+]c(C2CC2)cs1 | 912.2 |
| carbamoyl | NC(=O)c1nc(C2CC2)cs1 | NC(=O)c1[nH+]c(C2CC2)cs1 | 914.6 |
| hydroxy | Oc1nc(C2CC2)cs1 | Oc1[nH+]c(C2CC2)cs1 | 917.4 |
| acetyl | CC(=O)c1nc(C2CC2)cs1 | CC(=O)c1[nH+]c(C2CC2)cs1 | 920.1 |
| H | c1nc(C2CC2)cs1 | c1[nH+]c(C2CC2)cs1 | 925.7 |
| mercapto | Sc1nc(C2CC2)cs1 | Sc1[nH+]c(C2CC2)cs1 | 927.0 |
| methoxycarbonyl | COC(=O)c1nc(C2CC2)cs1 | COC(=O)c1[nH+]c(C2CC2)cs1 | 927.2 |
| ethynyl | C#Cc1nc(C2CC2)cs1 | C#Cc1[nH+]c(C2CC2)cs1 | 929.7 |
| acetoxy | CC(=O)Oc1nc(C2CC2)cs1 | CC(=O)Oc1[nH+]c(C2CC2)cs1 | 937.1 |
| methylthio | CSc1nc(C2CC2)cs1 | CSc1[nH+]c(C2CC2)cs1 | 938.7 |
| hydroxymethyl | OCc1nc(C2CC2)cs1 | OCc1[nH+]c(C2CC2)cs1 | 939.9 |
| methoxy | COc1nc(C2CC2)cs1 | COc1[nH+]c(C2CC2)cs1 | 940.0 |
| vinyl | C=Cc1nc(C2CC2)cs1 | C=Cc1[nH+]c(C2CC2)cs1 | 941.6 |
| ethyl | CCc1nc(C2CC2)cs1 | CCc1[nH+]c(C2CC2)cs1 | 942.6 |
| cyclopropyl | c1sc(C2CC2)nc1C1CC1 | c1sc(C2CC2)[nH+]c1C1CC1 | 943.5 |
| methyl | Cc1nc(C2CC2)cs1 | Cc1[nH+]c(C2CC2)cs1 | 946.0 |
| phenyl | c1ccc(-c2nc(C3CC3)cs2)cc1 | c1ccc(-c2[nH+]c(C3CC3)cs2)cc1 | 946.0 |
| isopropyl | CC(C)c1nc(C2CC2)cs1 | CC(C)c1[nH+]c(C2CC2)cs1 | 946.1 |
| acetamido | CC(=O)Nc1nc(C2CC2)cs1 | CC(=O)Nc1[nH+]c(C2CC2)cs1 | 947.0 |
| amino | Nc1nc(C2CC2)cs1 | Nc1[nH+]c(C2CC2)cs1 | 952.2 |
| tert-butyl | CC(C)(C)c1nc(C2CC2)cs1 | CC(C)(C)c1[nH+]c(C2CC2)cs1 | 952.6 |
| benzyl | c1ccc(Cc2nc(C3CC3)cs2)cc1 | c1ccc(Cc2[nH+]c(C3CC3)cs2)cc1 | 957.6 |
| aminomethyl | NCc1nc(C2CC2)cs1 | NCc1[nH+]c(C2CC2)cs1 | 960.4 |
| dimethylamino | CN(C)c1nc(C2CC2)cs1 | CN(C)c1[nH+]c(C2CC2)cs1 | 970.6 |